## Calculated conformers (isolated molecules, atoms numbered as in the SMILES, hydrogens last, from a machine-learned potential, ±0.4 kJ/mol)

### C[Si](C)(C)[C@@H]1c2cccnc2[C@@H](S(N)(=O)=O)CCC[C@@H]1C=O

conformer: shape | energy above the lowest (kJ/mol)
1: C1-Si2-C5-C6 99°; C11-C12-S13-N14 68°; C12-S13-N14-H37 78°; C19-C20-C21-O22 144°; hydrogen bond N14-H···N10 2.17 Å | 0.0
2: C1-Si2-C5-C6 -169°; C11-C12-S13-N14 -41°; C12-S13-N14-H37 71°; C19-C20-C21-O22 132° | 8.0
3: C1-Si2-C5-C6 79°; C11-C12-S13-N14 -51°; C12-S13-N14-H37 63°; C19-C20-C21-O22 -31° | 8.8
4: C1-Si2-C5-C6 82°; C11-C12-S13-N14 -152°; C12-S13-N14-H37 -134°; C19-C20-C21-O22 -6° | 10.4
5: C1-Si2-C5-C6 -61°; C11-C12-S13-N14 -42°; C12-S13-N14-H37 118°; C19-C20-C21-O22 -13° | 11.3

### C[Si](C)(C)[C@@H]1c2cccnc2[C@@H](S(N)(=O)=O)CCC[C@H]1C=O

1: C1-Si2-C5-C6 97°; C11-C12-S13-N14 67°; C12-S13-N14-H37 -47°; C19-C20-C21-O22 146°; hydrogen bond N14-H···N10 2.14 Å | 0.0
2: C1-Si2-C5-C6 -144°; C11-C12-S13-N14 73°; C12-S13-N14-H37 -70°; C19-C20-C21-O22 146°; hydrogen bond N14-H···N10 2.26 Å | 5.5
3: C1-Si2-C5-C6 -145°; C11-C12-S13-N14 -58°; C12-S13-N14-H37 -65°; C19-C20-C21-O22 108° | 16.8
4: C1-Si2-C5-C6 -25°; C11-C12-S13-N14 -27°; C12-S13-N14-H37 -72°; C19-C20-C21-O22 146° | 19.2

### C[Si](C)(C)[C@@H]1c2cccnc2[C@H](S(N)(=O)=O)CCC[C@@H]1C=O

1: C1-Si2-C5-C6 -64°; C11-C12-S13-N14 -68°; C12-S13-N14-H37 51°; C19-C20-C21-O22 146°; hydrogen bond N14-H···N10 2.15 Å | 0.0
2: C1-Si2-C5-C6 82°; C11-C12-S13-N14 -67°; C12-S13-N14-H37 47°; C19-C20-C21-O22 111°; hydrogen bond N14-H···N10 2.15 Å | 6.3
3: C1-Si2-C5-C6 80°; C11-C12-S13-N14 -73°; C12-S13-N14-H37 75°; C19-C20-C21-O22 119° | 11.2
4: C1-Si2-C5-C6 175°; C11-C12-S13-N14 43°; C12-S13-N14-H37 -90°; C19-C20-C21-O22 -10° | 11.9

### CSCN(C=O)Cc1cccs1

1: C1-S2-C3-N4 67°; S2-C3-N4-C5 -107°; C3-N4-C5-O6 -1°; C3-N4-C7-C8 61°; N4-C7-C8-C9 -112° | 0.0
2: C1-S2-C3-N4 -57°; S2-C3-N4-C5 120°; C3-N4-C5-O6 178°; C3-N4-C7-C8 102°; N4-C7-C8-C9 74° | 5.3
3: C1-S2-C3-N4 -57°; S2-C3-N4-C5 111°; C3-N4-C5-O6 -1°; C3-N4-C7-C8 99°; N4-C7-C8-C9 -100° | 9.7
4: C1-S2-C3-N4 98°; S2-C3-N4-C5 102°; C3-N4-C5-O6 -175°; C3-N4-C7-C8 -62°; N4-C7-C8-C9 136° | 10.3
5: C1-S2-C3-N4 -144°; S2-C3-N4-C5 -109°; C3-N4-C5-O6 178°; C3-N4-C7-C8 52°; N4-C7-C8-C9 -109° | 10.5

### COC(=O)c1ccc2ccccc2n1

1: C1-O2-C3-O4 0°; O2-C3-C5-C6 -180° | 0.0
2: C1-O2-C3-O4 0°; O2-C3-C5-C6 1° | 6.1
3: C1-O2-C3-O4 -166°; O2-C3-C5-C6 -146° | 30.1

### C=C(/C=C\Cc1ccccc1)C(C)C

1: C1-C2-C3-C4 48°; C3-C4-C5-C6 130°; C4-C5-C6-C7 112°; C1-C2-C12-C13 9° | 0.0
2: C1-C2-C3-C4 50°; C3-C4-C5-C6 127°; C4-C5-C6-C7 -80°; C1-C2-C12-C13 9° | 0.2
3: C1-C2-C3-C4 51°; C3-C4-C5-C6 128°; C4-C5-C6-C7 118°; C1-C2-C12-C13 -117° | 0.7
4: C1-C2-C3-C4 50°; C3-C4-C5-C6 130°; C4-C5-C6-C7 115°; C1-C2-C12-C13 -118° | 0.8
5: C1-C2-C3-C4 69°; C3-C4-C5-C6 -123°; C4-C5-C6-C7 -84°; C1-C2-C12-C13 -114° | 4.1